Molecules in contact (calculated, isolated molecules, best geometry found, against the relaxed molecules far apart, machine-learned potential, ±0.004 eV):

pair	binding energy (eV)
CNC(=O)CCl with chloroform, ClC(Cl)Cl	0.308
N=CS with chlorobenzene, Clc1ccccc1	0.168
N=C(O)CO with hydrogen chloride, Cl	0.238
CS[C@@H](C)N with acetaldehyde, CC=O	0.225
hydrazine, NN with nitrogen, N#N	0.057
bromide, [Br-] with acetic acid, CC(=O)O	0.682
F[C@@H]1CCO1 with methylamine, CN	0.206
CP(C)C1C=C1 with tetrahydrofuran, C1CCOC1	0.225

17
CNC(=O)CCl and ClC(Cl)Cl, binding energy 0.308 eV
C 1.8767 -0.9631 0.1035
N 0.7029 -1.1276 -0.7293
C -0.0410 -0.0761 -1.0834
O 0.2329 1.0831 -0.7950
C -1.3062 -0.3206 -1.8810
Cl -1.6100 -2.0132 -2.3458
H 1.6000 -0.7724 1.1403
H 2.4599 -0.1207 -0.2574
H 2.4739 -1.8680 0.0499
H 0.3747 -2.0447 -0.9742
H -1.2572 0.2716 -2.7886
H -2.1468 0.0114 -1.2791
Cl -1.5329 0.1038 1.9717
C -0.6287 1.6199 2.0655
Cl 0.7160 1.4599 3.1921
Cl -1.6859 2.9434 2.5329
H -0.2282 1.8134 1.0780

18
N=CS and Clc1ccccc1, binding energy 0.168 eV
N -1.9915 -1.1864 1.8078
C -2.7815 -0.2665 1.4394
S -2.5404 1.0161 0.2509
H -1.1014 -1.1326 1.3137
H -3.7705 -0.2067 1.8863
H -1.2837 0.6817 -0.0726
Cl 0.1994 -1.6727 -2.8652
C 0.7246 -0.6739 -1.5557
C 1.0091 -1.2556 -0.3261
C 1.4259 -0.4445 0.7253
C 1.5558 0.9290 0.5464
C 1.2720 1.4943 -0.6924
C 0.8533 0.6957 -1.7518
H 0.9052 -2.3235 -0.2010
H 1.6464 -0.8903 1.6849
H 1.8761 1.5537 1.3670
H 1.3732 2.5599 -0.8389
H 0.6281 1.1222 -2.7179

12
N=C(O)CO and Cl, binding energy 0.238 eV
N -0.3956 0.1653 1.4128
C 0.4965 0.3906 0.5410
O 1.1353 1.5696 0.4844
C 0.9505 -0.5379 -0.5560
O 0.1512 -1.6904 -0.6359
H -0.7156 -0.7952 1.3075
H 0.8165 2.0932 1.2295
H 1.9701 -0.8576 -0.3477
H 0.9657 0.0275 -1.4901
H -0.6855 -1.4463 -1.0424
Cl -2.6527 0.4333 -1.0068
H -2.0364 0.6480 0.1037